## Proton affinities (computed, gas phase, 298.15 K, machine-learned potential, ±2 kJ/mol)

### CSc1cc2cccc(N)c2[nH]1

ion formed: atom | proton affinity (kJ/mol)
CSc1cc2cccc([NH3+])c2[nH]1: N | 887
C[SH+]c1cc2cccc(N)c2[nH]1: S | 832

### CSc1cc2cccc(NC(C)=O)c2[nH]1

CSc1cc2cccc(NC(C)=[OH+])c2[nH]1: O | 899
C[SH+]c1cc2cccc(NC(C)=O)c2[nH]1: S | 860

### CSc1cc2cccc(O)c2[nH]1

C[SH+]c1cc2cccc(O)c2[nH]1: S | 834
CSc1cc2cccc([OH2+])c2[nH]1: O | 753

### CSc1cc2cccc(S(C)(=O)=O)c2[nH]1

CSc1cc2cccc(S(C)(=O)=[OH+])c2[nH]1: O | 840
C[SH+]c1cc2cccc(S(C)(=O)=O)c2[nH]1: S | 823

### CSc1cc2cccc(S)c2[nH]1

C[SH+]c1cc2cccc(S)c2[nH]1: S | 821
CSc1cc2cccc([SH2+])c2[nH]1: S | 801

### CSc1cc2ccccc2[nH]1

C[SH+]c1cc2ccccc2[nH]1: S | 831

### CSc1cccc2cc(Br)[nH]c12

C[SH+]c1cccc2cc(Br)[nH]c12: S | 833

### CSc1cccc2cc(C(C)(C)C)[nH]c12

C[SH+]c1cccc2cc(C(C)(C)C)[nH]c12: S | 853